**Vibrations, computed (gas phase, harmonic)**

C=C/C=C(\C=O)c1ccco1, C9H8O2

Vibrational wavenumbers, cm⁻¹: 55, 92, 132, 136, 150, 220, 235, 309, 384, 407, 472, 604, 627, 653, 694, 724, 754, 845, 895, 900, 918, 930, 948, 981, 1003, 1015, 1032, 1080, 1111, 1182, 1216, 1252, 1297, 1329, 1377, 1430, 1443, 1463, 1527, 1592, 1638, 1662, 1737, 2995, 3151, 3167, 3198, 3250, 3265, 3290, 3300
Zero-point energy: 91.6 kcal/mol
Entropy at 298.15 K (vibrations below 60 cm^-1 counted as 60): 415.8 J/(mol K)
Rotational constants (GHz): 1.845, 0.757, 0.537

C[S@](=O)N(C(=O)O)C1CCC1, C6H11NO3S

Vibrational wavenumbers, cm⁻¹: 39, 68, 107, 113, 137, 188, 229, 240, 276, 331, 362, 399, 412, 471, 525, 547, 647, 694, 737, 782, 802, 873, 916, 930, 946, 949, 969, 973, 1028, 1066, 1147, 1171, 1192, 1203, 1248, 1257, 1260, 1266, 1287, 1306, 1322, 1409, 1454, 1468, 1486, 1486, 1499, 1522, 1765, 3046, 3077, 3081, 3087, 3091, 3133, 3146, 3155, 3160, 3166, 3792
Zero-point energy: 110.7 kcal/mol
Entropy at 298.15 K (vibrations below 60 cm^-1 counted as 60): 445.8 J/(mol K)
Rotational constants (GHz): 1.328, 0.832, 0.615

FC(F)(F)c1ccc(Cl)cn1, C6H3ClF3N

Vibrational wavenumbers, cm⁻¹: 33, 76, 161, 217, 282, 296, 384, 416, 416, 501, 511, 585, 596, 639, 733, 782, 810, 863, 950, 990, 1035, 1110, 1140, 1145, 1209, 1211, 1268, 1320, 1368, 1407, 1513, 1617, 1631, 3197, 3215, 3234
Zero-point energy: 52.7 kcal/mol
Entropy at 298.15 K (vibrations below 60 cm^-1 counted as 60): 398.0 J/(mol K)
Rotational constants (GHz): 2.900, 0.460, 0.427